**Interaction energies, computed (gas phase, molecules kept rigid in the shapes that they have in contact, zero with the same shapes far apart, ±0.1 kcal/mol)**

c1ccc2[nH]ccc2c1 and CC(C)C, C···C:

distance (Å): interaction energy (kcal/mol)
3.15: -1.8
3.35: -3.9
3.55: -4.4
3.75: -4.2
3.95: -3.6
4.25: -2.7
4.55: -2.0
5.05: -1.2
5.55: -0.7
6.55: -0.3
7.55: -0.1
9.55: 0.0

C#CC/C=C/N and CO, N···H:

1.65: -2.4
1.85: -5.6
2.05: -6.3
2.25: -5.9
2.45: -5.2
2.75: -4.0
3.05: -3.0
3.55: -1.9
4.05: -1.2
5.05: -0.6
6.05: -0.3
8.05: -0.1

O=CC/C=N/O and ClC(Cl)Cl, H···Cl:

2.13: -1.4
2.33: -4.7
2.53: -5.4
2.73: -5.0
2.93: -4.3
3.23: -3.1
3.53: -2.2
4.03: -1.2
4.53: -0.7
5.53: -0.2
6.53: -0.1
8.53: 0.0